## Heats of reaction, computed (isolated molecules, 298.15 K, ±0.019 to 0.04 eV)

{"reaction": "N#CCC(=S)B(O)O + chlorine, ClCl ⇌ N#CC(Cl)C(=S)B(O)O + hydrogen chloride, Cl", "type": "chlorination of a saturated carbon", "delta_h_ev": -0.921}
{"reaction": "N#CCC(=S)B(O)O + methane, C ⇌ hydrogen cyanide, C#N + CCC(=S)B(O)O", "type": "exchange of groups with methane", "delta_h_ev": 0.255}
{"reaction": "N#CCC(=S)B(O)O + methane, C ⇌ acetonitrile, CC#N + CC(=S)B(O)O", "type": "exchange of groups with methane", "delta_h_ev": -0.105}
{"reaction": "N#CCC(=S)B(O)O + water, O ⇌ NC(=O)CC(=S)B(O)O", "type": "addition of water to the C≡N bond", "delta_h_ev": -0.926}
{"reaction": "Nc1nc(=O)[nH]cc1CCO ⇌ Nc1nc(=O)[nH]cc1CC=O + hydrogen, [H][H]", "type": "loss of hydrogen from the alcohol", "delta_h_ev": 0.784}
{"reaction": "Nc1nc(=O)[nH]cc1CCO + methane, C ⇌ CCc1c[nH]c(=O)nc1N + methanol, CO", "type": "exchange of groups with methane", "delta_h_ev": 0.333}
{"reaction": "Nc1nc(=O)[nH]cc1CCO + chlorine, ClCl ⇌ Nc1nc(=O)[nH]c(Cl)c1CCO + hydrogen chloride, Cl", "type": "chlorination of the aromatic ring", "delta_h_ev": -1.254}
{"reaction": "Nc1nc(=O)[nH]cc1CCO + nitric acid, O[N+](=O)[O-] ⇌ Nc1nc(=O)[nH]c([N+](=O)[O-])c1CCO + water, O", "type": "nitration of the aromatic ring with nitric acid", "delta_h_ev": -1.081}
{"reaction": "CC(C)(C)CC=CC(=O)Cc1ccccc1 + nitric acid, O[N+](=O)[O-] ⇌ CC(C)(C)CC=CC(=O)Cc1ccc([N+](=O)[O-])cc1 + water, O", "type": "nitration of the aromatic ring with nitric acid", "delta_h_ev": -1.326}
{"reaction": "CC(C)(C)CC=CC(=O)Cc1ccccc1 + hydrogen bromide, Br ⇌ CC(C)(C)CC(Br)CC(=O)Cc1ccccc1", "type": "addition of hydrogen bromide to the C=C bond", "delta_h_ev": -0.526}
{"reaction": "CC(C)(C)CC=CC(=O)Cc1ccccc1 + hydrogen cyanide, C#N ⇌ CC(C)(C)CC=CC(O)(C#N)Cc1ccccc1", "type": "addition of hydrogen cyanide to the carbonyl group", "delta_h_ev": -0.410}
{"reaction": "CC(C)(C)CC=CC(=O)Cc1ccccc1 + hydroxylamine, NO ⇌ CC(C)(C)CC=CC(Cc1ccccc1)=NO + water, O", "type": "oxime formation", "delta_h_ev": -0.467}
{"reaction": "O=C1CCC(Cc2ccccc2)CC1Cl + nitric acid, O[N+](=O)[O-] ⇌ O=C1CCC(Cc2cccc([N+](=O)[O-])c2)CC1Cl + water, O", "type": "nitration of the aromatic ring with nitric acid", "delta_h_ev": -1.319}
{"reaction": "O=C1CCC(Cc2ccccc2)CC1Cl + hydrogen cyanide, C#N ⇌ N#CC1(O)CCC(Cc2ccccc2)CC1Cl", "type": "addition of hydrogen cyanide to the carbonyl group", "delta_h_ev": -0.636}
{"reaction": "O=C1CCC(Cc2ccccc2)CC1Cl + chlorine, ClCl ⇌ O=C1CCC(Cc2ccc(Cl)cc2)CC1Cl + hydrogen chloride, Cl", "type": "chlorination of the aromatic ring", "delta_h_ev": -1.270}
{"reaction": "O=C1CCC(Cc2ccccc2)CC1Cl + water, O ⇌ OC1(O)CCC(Cc2ccccc2)CC1Cl", "type": "hydration of the carbonyl group", "delta_h_ev": -0.420}
{"reaction": "C=CCC(C)=O + hydrogen bromide, Br ⇌ CC(=O)CCCBr", "type": "addition of hydrogen bromide to the C=C bond", "delta_h_ev": -0.827}
{"reaction": "C=CCC(C)=O + methane, C ⇌ ethylene, C=C + 2-butanone, CCC(C)=O", "type": "exchange of groups with methane", "delta_h_ev": 0.165}
{"reaction": "C=CCC(C)=O + chlorine, ClCl ⇌ C=CC(Cl)C(C)=O + hydrogen chloride, Cl", "type": "chlorination of a saturated carbon", "delta_h_ev": -1.207}
{"reaction": "C=CCC(C)=O + hydrogen, [H][H] ⇌ C=CCC(C)O", "type": "hydrogenation of the C=O bond", "delta_h_ev": -0.680}
{"reaction": "CC(CCC=O)C(F)(F)F + methylamine, CN ⇌ CN=CCCC(C)C(F)(F)F + water, O", "type": "imine formation with methylamine", "delta_h_ev": -0.219}
{"reaction": "CC(CCC=O)C(F)(F)F + methanol, CO ⇌ COC(O)CCC(C)C(F)(F)F", "type": "addition of methanol to the carbonyl group", "delta_h_ev": -0.509}
{"reaction": "CC(CCC=O)C(F)(F)F + methane, C ⇌ CC(F)(F)F + CCCCC=O", "type": "exchange of groups with methane", "delta_h_ev": 0.119}
{"reaction": "CC(CCC=O)C(F)(F)F + hydrogen cyanide, C#N ⇌ CC(CCC(O)C#N)C(F)(F)F", "type": "addition of hydrogen cyanide to the carbonyl group", "delta_h_ev": -0.544}
{"reaction": "COCCCOS(C)(=O)=O + chlorine, ClCl ⇌ COC(Cl)CCOS(C)(=O)=O + hydrogen chloride, Cl", "type": "chlorination of a saturated carbon", "delta_h_ev": -1.464}
{"reaction": "COCCCOS(C)(=O)=O + ammonia, N ⇌ COCCCN + CS(=O)(=O)O", "type": "exchange of methylsulfonyloxy for amino", "delta_h_ev": 0.144}
{"reaction": "COCCCOS(C)(=O)=O + chlorine, ClCl ⇌ COCCCOS(=O)(=O)CCl + hydrogen chloride, Cl", "type": "chlorination of a saturated carbon", "delta_h_ev": -0.953}
{"reaction": "COCCCOS(C)(=O)=O + methane, C ⇌ CCCOS(C)(=O)=O + dimethyl ether, COC", "type": "exchange of groups with methane", "delta_h_ev": 0.294}
{"reaction": "C=COC(C=Cc1ccc(N)cc1)C(N)=O + water, O ⇌ CC(O)OC(C=Cc1ccc(N)cc1)C(N)=O", "type": "addition of water to the C=C bond", "delta_h_ev": -0.736}
{"reaction": "C=COC(C=Cc1ccc(N)cc1)C(N)=O + 1,3-butadiene, C=CC=C ⇌ C=COC(C(N)=O)C1CC=CCC1c1ccc(N)cc1", "type": "Diels-Alder reaction with 1,3-butadiene", "delta_h_ev": -1.646}
{"reaction": "C=COC(C=Cc1ccc(N)cc1)C(N)=O + bromine, BrBr ⇌ C=COC(C(N)=O)C(Br)C(Br)c1ccc(N)cc1", "type": "addition of bromine to the C=C bond", "delta_h_ev": -1.137}
{"reaction": "C=COC(C=Cc1ccc(N)cc1)C(N)=O + chlorine, ClCl ⇌ C=COC(C=Cc1ccc(N)c(Cl)c1)C(N)=O + hydrogen chloride, Cl", "type": "chlorination of the aromatic ring", "delta_h_ev": -1.327}
{"reaction": "CC(=O)NCNc1cccc(OC(C)=O)c1 + chlorine, ClCl ⇌ CC(=O)NC(Cl)Nc1cccc(OC(C)=O)c1 + hydrogen chloride, Cl", "type": "chlorination of a saturated carbon", "delta_h_ev": -1.231}
{"reaction": "CC(=O)NCNc1cccc(OC(C)=O)c1 + nitric acid, O[N+](=O)[O-] ⇌ CC(=O)NCNc1cc(OC(C)=O)ccc1[N+](=O)[O-] + water, O", "type": "nitration of the aromatic ring with nitric acid", "delta_h_ev": -1.289}
{"reaction": "CC(=O)NCNc1cccc(OC(C)=O)c1 + chlorine, ClCl ⇌ CC(=O)Oc1cccc(NCNC(=O)CCl)c1 + hydrogen chloride, Cl", "type": "chlorination of a saturated carbon", "delta_h_ev": -1.009}
{"reaction": "CC(=O)NCNc1cccc(OC(C)=O)c1 + chlorine, ClCl ⇌ CC(=O)NCNc1cc(OC(C)=O)ccc1Cl + hydrogen chloride, Cl", "type": "chlorination of the aromatic ring", "delta_h_ev": -1.274}
{"reaction": "CSc1ccc(C(F)(F)F)cc1 + chlorine, ClCl ⇌ CSc1ccc(C(F)(F)F)c(Cl)c1 + hydrogen chloride, Cl", "type": "chlorination of the aromatic ring", "delta_h_ev": -1.138}
{"reaction": "CSc1ccc(C(F)(F)F)cc1 + nitric acid, O[N+](=O)[O-] ⇌ CSc1ccc(C(F)(F)F)c([N+](=O)[O-])c1 + water, O", "type": "nitration of the aromatic ring with nitric acid", "delta_h_ev": -0.963}
{"reaction": "CSc1ccc(C(F)(F)F)cc1 + methane, C ⇌ CSc1ccc(C)cc1 + fluoroform, FC(F)F", "type": "exchange of groups with methane", "delta_h_ev": 0.287}
{"reaction": "CSc1ccc(C(F)(F)F)cc1 + hydrogen peroxide, OO ⇌ CS(=O)c1ccc(C(F)(F)F)cc1 + water, O", "type": "oxidation of the sulfur atom with hydrogen peroxide", "delta_h_ev": -2.145}
{"reaction": "CCc1ccccc1N(C)C + methane, C ⇌ ethane, CC + Cc1ccccc1N(C)C", "type": "exchange of groups with methane", "delta_h_ev": 0.081}
{"reaction": "CCc1ccccc1N(C)C + chlorine, ClCl ⇌ CCc1cccc(Cl)c1N(C)C + hydrogen chloride, Cl", "type": "chlorination of the aromatic ring", "delta_h_ev": -1.184}
{"reaction": "CCc1ccccc1N(C)C + chlorine, ClCl ⇌ CC(Cl)c1ccccc1N(C)C + hydrogen chloride, Cl", "type": "chlorination of a saturated carbon", "delta_h_ev": -1.348}
{"reaction": "CCc1ccccc1N(C)C + chlorine, ClCl ⇌ CCc1ccccc1N(C)CCl + hydrogen chloride, Cl", "type": "chlorination of a saturated carbon", "delta_h_ev": -1.480}